## Computed bonds broken and formed (isolated molecules, 298.15 K, bond dissociation enthalpies in kJ/mol, machine-learned potential, ±3 kJ/mol)

COS(=O)(=O)OCc1ccncc1 + chloromethane, CCl → methane, C + COS(=O)(=O)OC(Cl)c1ccncc1: ΔH -14 kJ/mol
  broken: H-C in COS(=O)(=O)OCc1ccncc1 369, C-Cl in chloromethane, CCl 350
  formed: H-C in methane, C 438, C-Cl in COS(=O)(=O)OC(Cl)c1ccncc1 295